Calculated proton affinities (gas phase, 298.15 K, from a machine-learned potential, ±0.5 kcal/mol)

C=CC=C(C=O)c1cccs1

{"ion_formed": "C=CC=C(C=[OH+])c1cccs1", "atom": "O", "proton_affinity_kcal_per_mol": 209.3}

C=CC=C(C=O)c1ccncc1

{"ion_formed": "C=CC=C(C=O)c1cc[nH+]cc1", "atom": "N", "proton_affinity_kcal_per_mol": 226.6}
{"ion_formed": "C=CC=C(C=[OH+])c1ccncc1", "atom": "O", "proton_affinity_kcal_per_mol": 200.9}

C=CC=C(CC#N)C(=O)C(C)=O

{"ion_formed": "C=CC=C(CC#N)C(=[OH+])C(C)=O", "atom": "O", "proton_affinity_kcal_per_mol": 195.6}
{"ion_formed": "C=CC=C(CC#N)C(=O)C(C)=[OH+]", "atom": "O", "proton_affinity_kcal_per_mol": 189.4}